# Geometry, computed (isolated molecules, Å, at the energy minimum)

31
C12H14O4S
H -2.4885 -2.3212 4.6101
C -1.5845 -2.1811 4.0211
H -0.3252 -0.1448 -5.0610
C 0.3553 -0.5012 -0.5273
C -0.0103 -0.3427 -2.9509
S -0.4922 -1.2783 5.0700
C 0.2335 0.3030 -1.7377
H -1.7983 -1.5945 3.1329
O 0.5708 -2.2062 1.7585
H 0.3147 3.4904 -2.9042
O -0.1639 -2.0912 6.2038
O 0.9146 -0.3462 2.9919
H -0.5030 1.9382 -6.2244
H 0.2416 -1.5734 -0.6479
H 0.7240 0.9913 0.9576
H 0.8388 2.9552 -5.7040
H 1.3791 -2.1565 3.9039
C 0.2252 2.4117 -2.9214
H 1.7207 -0.6532 4.8293
C -0.1318 2.5553 -5.4092
C -0.1337 0.3779 -4.1334
C 0.6849 -1.0076 1.8236
H -1.1329 -3.1338 3.7639
H 0.5328 2.2324 -0.8197
H -0.8086 3.3991 -5.2821
O -1.0245 0.0382 5.2452
C -0.0165 1.7644 -4.1385
C 0.3486 1.6996 -1.7421
H -0.1057 -1.4206 -2.9651
C 1.0404 -1.1517 4.1431
C 0.5946 -0.0525 0.7141
SMILES: Cc1ccc(/C=C/C(=O)OCS(C)(=O)=O)cc1

25
C7H13NO3S
H -1.8709 -1.8392 1.1726
C -0.0509 1.2655 0.4193
C -1.7084 3.4397 0.0248
H -1.8477 4.4906 0.2688
H -1.6469 3.2983 -1.0499
H 3.1805 -1.8243 -0.3489
S -0.1727 2.9666 0.7589
O 1.1791 -0.3894 -0.8158
C -0.8907 -1.6268 -0.6801
H 1.3589 -2.8870 -1.4902
C 1.3504 -2.7041 -0.4146
H -0.9839 -1.6197 -1.7602
C -1.9547 -1.8324 0.0928
H -2.5071 2.8440 0.4582
O -0.3144 3.1207 2.1767
H 2.7523 -2.5191 1.0585
C 0.4982 -1.4656 -0.1497
H 0.8555 -3.5547 0.0534
C 0.8660 0.8632 -0.4703
H 0.4817 -1.2560 0.9247
N 2.7200 -2.6292 0.0537
O 0.8729 3.6522 0.0552
H 1.4739 1.5906 -0.9910
H -2.9333 -2.0072 -0.3288
H -0.7080 0.6231 0.9820
SMILES: C=C[C@@H](CN)O/C=C/S(C)(=O)=O